Conformers (calculated, gas phase, atoms numbered as in the SMILES, hydrogens last, machine-learned potential, ±0.4 kJ/mol)

**C1CC[C@]2(N[C@H]3CCC[C@H]4CNC[C@H]43)CCC[C@@H]2C1**

{"conformer": "1", "shape": "C3-C4-N5-C6 -62°; C4-N5-C6-C7 123°; N5 on C4 equatorial; C15 on C4 axial; C17 on C18 equatorial; N5 on C6 equatorial; C11 on C10 equatorial; C13 on C14 axial", "energy_above_the_lowest_kj_per_mol": 0.0}
{"conformer": "2", "shape": "C3-C4-N5-C6 92°; C4-N5-C6-C7 160°; N5 on C4 equatorial; C15 on C4 axial; C17 on C18 equatorial; N5 on C6 equatorial; C11 on C10 equatorial; C13 on C14 axial", "energy_above_the_lowest_kj_per_mol": 5.2}
{"conformer": "3", "shape": "C3-C4-N5-C6 -46°; C4-N5-C6-C7 165°; N5 on C4 equatorial; C15 on C4 axial; C17 on C18 equatorial; N5 on C6 equatorial; C11 on C10 equatorial; C13 on C14 axial", "energy_above_the_lowest_kj_per_mol": 8.7}
{"conformer": "4", "shape": "C3-C4-N5-C6 -93°; C4-N5-C6-C7 68°", "energy_above_the_lowest_kj_per_mol": 16.0}
{"conformer": "5", "shape": "C3-C4-N5-C6 -95°; C4-N5-C6-C7 76°; hydrogen bond N5-H···N12 2.13 Å", "energy_above_the_lowest_kj_per_mol": 17.0}

**C1CC[C@]2(N[C@H]3CCC[C@H]4CNC[C@@H]43)CCC[C@@H]2C1**

{"conformer": "1", "shape": "C3-C4-N5-C6 -173°; C4-N5-C6-C7 103°; N5 on C4 axial; C15 on C4 equatorial; C17 on C18 axial; N5 on C6 equatorial; C11 on C10 equatorial; C13 on C14 equatorial", "energy_above_the_lowest_kj_per_mol": 0.0}
{"conformer": "2", "shape": "C3-C4-N5-C6 -172°; C4-N5-C6-C7 101°", "energy_above_the_lowest_kj_per_mol": 11.3}
{"conformer": "3", "shape": "C3-C4-N5-C6 -63°; C4-N5-C6-C7 105°", "energy_above_the_lowest_kj_per_mol": 14.3}
{"conformer": "4", "shape": "C3-C4-N5-C6 -83°; C4-N5-C6-C7 -64°; N5 on C4 axial; C15 on C4 equatorial; C17 on C18 axial; N5 on C6 equatorial; C11 on C10 equatorial; C13 on C14 equatorial", "energy_above_the_lowest_kj_per_mol": 16.9}
{"conformer": "5", "shape": "C3-C4-N5-C6 -67°; C4-N5-C6-C7 103°", "energy_above_the_lowest_kj_per_mol": 18.2}

**C1CC[C@]2(N[C@H]3CCC[C@@H]4CNC[C@H]43)CCC[C@@H]2C1**

{"conformer": "1", "shape": "C3-C4-N5-C6 -95°; C4-N5-C6-C7 68°", "energy_above_the_lowest_kj_per_mol": 0.0}
{"conformer": "2", "shape": "C3-C4-N5-C6 -58°; C4-N5-C6-C7 111°", "energy_above_the_lowest_kj_per_mol": 1.5}
{"conformer": "3", "shape": "C3-C4-N5-C6 59°; C4-N5-C6-C7 123°", "energy_above_the_lowest_kj_per_mol": 7.2}
{"conformer": "4", "shape": "C3-C4-N5-C6 -88°; C4-N5-C6-C7 68°", "energy_above_the_lowest_kj_per_mol": 8.3}
{"conformer": "5", "shape": "C3-C4-N5-C6 39°; C4-N5-C6-C7 68°", "energy_above_the_lowest_kj_per_mol": 9.5}

**C1CC[C@]2(N[C@H]3CCC[C@@H]4CNC[C@@H]43)CCC[C@@H]2C1**

{"conformer": "1", "shape": "C3-C4-N5-C6 -32°; C4-N5-C6-C7 171°; N5 on C4 equatorial; C15 on C4 axial; C17 on C18 equatorial; N5 on C6 axial; C11 on C10 equatorial; C13 on C14 axial", "energy_above_the_lowest_kj_per_mol": 0.0}
{"conformer": "2", "shape": "C3-C4-N5-C6 32°; C4-N5-C6-C7 69°; N5 on C4 equatorial; C15 on C4 axial; C17 on C18 equatorial; N5 on C6 axial; C11 on C10 equatorial; C13 on C14 axial", "energy_above_the_lowest_kj_per_mol": 0.4}
{"conformer": "3", "shape": "C3-C4-N5-C6 98°; C4-N5-C6-C7 171°; N5 on C4 equatorial; C15 on C4 axial; C17 on C18 equatorial; N5 on C6 axial; C11 on C10 equatorial; C13 on C14 axial", "energy_above_the_lowest_kj_per_mol": 0.8}
{"conformer": "4", "shape": "C3-C4-N5-C6 -173°; C4-N5-C6-C7 101°", "energy_above_the_lowest_kj_per_mol": 4.6}
{"conformer": "5", "shape": "C3-C4-N5-C6 -88°; C4-N5-C6-C7 75°", "energy_above_the_lowest_kj_per_mol": 6.2}

**C1C[C@H]2CNC[C@H]2N1**

{"conformer": "1", "shape": "differs in other angles", "energy_above_the_lowest_kj_per_mol": 0.0}
{"conformer": "2", "shape": "differs in other angles", "energy_above_the_lowest_kj_per_mol": 2.3}
{"conformer": "3", "shape": "differs in other angles", "energy_above_the_lowest_kj_per_mol": 5.6}
{"conformer": "4", "shape": "differs in other angles", "energy_above_the_lowest_kj_per_mol": 5.9}

**C1C[C@H]2CNC[C@@H]2S1**

{"conformer": "1", "shape": "differs in other angles", "energy_above_the_lowest_kj_per_mol": 0.0}
{"conformer": "2", "shape": "differs in other angles", "energy_above_the_lowest_kj_per_mol": 1.2}

19
C1C[C@H]2CNC[C@@H]2S1 conformer 1, 0.0 kJ/mol
C 2.1177 1.0808 0.1473
C 1.6261 -0.3638 0.3526
C 0.2589 -0.3919 -0.2920
C -0.7706 -1.4930 -0.1242
N -2.0362 -0.7981 -0.4781
C -1.8182 0.6711 -0.4194
C -0.4893 0.7874 0.3013
S 0.6353 2.1844 0.1098
H 2.7858 1.4070 0.9400
H 2.6322 1.1845 -0.8058
H 2.3308 -1.0700 -0.0859
H 1.5381 -0.5856 1.4179
H 0.3736 -0.1912 -1.3629
H -0.6052 -2.3412 -0.7871
H -0.7714 -1.8566 0.9084
H -2.7771 -1.0701 0.1489
H -1.7378 1.0826 -1.4272
H -2.6445 1.1636 0.0890
H -0.6481 0.6000 1.3675

19
C1C[C@H]2CNC[C@@H]2S1 conformer 2, 1.2 kJ/mol
C -1.5475 -1.7228 -0.5299
C -0.7317 -0.7188 -1.3654
C 0.2904 -0.1652 -0.3976
C 1.1524 1.0643 -0.6215
N 1.4212 1.5600 0.7545
C 0.5854 0.7986 1.7195
C -0.5102 0.2793 0.8121
S -1.5467 -1.1365 1.2233
H -1.0866 -2.7080 -0.5491
H -2.5738 -1.8131 -0.8757
H -1.3752 0.0860 -1.7257
H -0.2918 -1.2157 -2.2298
H 0.9361 -0.9866 -0.0662
H 0.6063 1.8227 -1.1878
H 2.0810 0.8527 -1.1496
H 2.3988 1.4695 0.9832
H 1.1156 -0.0419 2.1765
H 0.2245 1.4571 2.5071
H -1.1481 1.1182 0.5221